## Bond strengths, calculated (isolated molecules, 298.15 K, machine-learned potential, ±0.02 eV)

### CC(O)(C#N)c1ccccc1

bond: radicals formed; bond dissociation enthalpy (eV)
C-C: [CH3] + N#C[C](O)c1ccccc1; 3.007
C-O: C[C](C#N)c1ccccc1 + [OH]; 3.272
C-C: C[C](O)c1ccccc1 + [C]#N; 4.413
C-C: C[C](O)C#N + [c]1ccccc1; 3.855
C-H: [CH2]C(O)(C#N)c1ccccc1 + [H]; 4.531
O-H: CC([O])(C#N)c1ccccc1 + [H]; 4.705
C-H: CC(O)(C#N)c1[c]cccc1 + [H]; 4.917
C-H: CC(O)(C#N)c1c[c]ccc1 + [H]; 4.894
C-H: CC(O)(C#N)c1cc[c]cc1 + [H]; 4.905

### CC(O)(C#N)c1ccco1

C-C: [CH3] + N#C[C](O)c1ccco1; 2.952
C-O: C[C](C#N)c1ccco1 + [OH]; 3.100
C-C: C[C](O)c1ccco1 + [C]#N; 4.183
C-C: C[C](O)C#N + [c]1ccco1; 4.177
C-H: [CH2]C(O)(C#N)c1ccco1 + [H]; 4.567
O-H: CC([O])(C#N)c1ccco1 + [H]; 4.703
C-H: CC(O)(C#N)c1[c]cco1 + [H]; 5.244
C-H: CC(O)(C#N)c1c[c]co1 + [H]; 5.219
C-H: CC(O)(C#N)c1cc[c]o1 + [H]; 5.210

### CC(O)(Cl)C#N

C-C: [CH3] + N#C[C](O)Cl; 3.597
C-O: C[C](Cl)C#N + [OH]; 3.713
C-Cl: C[C](O)C#N + [Cl]; 3.008
C-C: C[C](O)Cl + [C]#N; 4.675
C-H: [CH2]C(O)(Cl)C#N + [H]; 4.498
O-H: CC([O])(Cl)C#N + [H]; 4.791

### CC(O)(F)C#N

C-C: [CH3] + N#C[C](O)F; 3.891
C-O: C[C](F)C#N + [OH]; 4.083
C-F: C[C](O)C#N + [F]; 4.546
C-C: C[C](O)F + [C]#N; 4.850
C-H: [CH2]C(O)(F)C#N + [H]; 4.566
O-H: CC([O])(F)C#N + [H]; 4.797